Computed proton affinities of C1CCNC2CCOCC2CC1 (isolated molecules, 298.15 K, machine-learned potential, ±2 kJ/mol):

ion formed: atom | proton affinity (kJ/mol)
C1CC[NH2+]C2CCOCC2CC1: N | 964
C1CCNC2CC[OH+]CC2CC1: O | 833